Enthalpies of isomers (computed, isolated molecules, 298.15 K)

**C8H9NO2 (±2 kJ/mol)**

isomer: ΔH relative to the lowest isomer listed (kJ/mol)
NC(=O)c1ccc(C2CC2)o1: 0
C=Cc1cocc1NC(C)=O: 6
NC(=O)c1cocc1C1CC1: 16
Cc1cccc([N+](=O)[O-])c1C: 168

**C10H10O3 (±1 kJ/mol)**

O=C[C@H](/C=C/[C@H]1CO1)c1ccco1: 0
O=C[C@H](/C=C/[C@@H]1CO1)c1ccco1: 1
O=C[C@H](/C=C\[C@@H]1CO1)c1ccco1: 2
O=C[C@H](/C=C\[C@H]1CO1)c1ccco1: 4

**C10H12N2O3 (±1 kJ/mol)**

Nc1ccc([C@H](N[C@@H]2CO2)C(=O)O)cc1: 0
Nc1ccc([C@H](N[C@H]2CO2)C(=O)O)cc1: 6